Distorted molecules, computed positions (pm) and forces (nN, ±0.014). Atoms in the order of the SMILES, hydrogens last

C=C(C)CC(=O)C(=O)CCCO

Energy above the relaxed shape: 24 zJ

26
positions, forces
C 154.1 -347.2 61.6 0.022 0.028 0.005
C 64.3 -248.6 65.3 0.065 -0.074 0.077
C -83.3 -273.6 58.5 2.177 -2.534 4.605
C 107.5 -105.6 77.8 0.024 0.011 0.004
C 77.2 -21.9 -43.9 -0.028 -0.028 -0.023
O 31.3 -64.4 -147.5 -0.004 -0.017 0.025
C 114.2 126.6 -34.2 -0.005 0.017 -0.021
O 197.4 162.2 46.2 0.011 0.001 0.017
C 49.8 219.4 -134.0 0.012 0.034 -0.018
C -103.2 220.7 -129.0 0.002 -0.003 0.037
C -156.6 252.7 8.7 -0.026 -0.055 -0.020
O -123.8 142.2 93.1 -0.007 0.011 -0.038
H 123.4 -450.4 52.8 -0.004 -0.010 0.014
H 260.2 -326.8 67.0 -0.002 -0.003 -0.019
H -122.6 -229.0 -22.0 -2.368 2.693 -4.852
H -133.3 -232.3 146.4 0.073 -0.073 0.060
H -104.6 -380.2 53.4 0.039 -0.019 0.091
H 214.6 -97.2 96.6 0.009 0.004 0.009
H 58.4 -56.2 162.2 -0.009 0.000 0.005
H 90.2 318.9 -115.2 -0.012 -0.029 -0.001
H 81.3 187.1 -233.4 0.003 0.001 0.014
H -139.9 295.4 -199.5 -0.002 0.018 -0.010
H -142.5 124.1 -160.4 0.006 0.006 0.002
H -264.9 266.4 5.2 0.024 0.006 0.007
H -111.0 344.4 47.0 0.000 0.017 -0.001
H -134.6 169.0 184.4 0.001 -0.001 0.032

Bond to hydrogen, length, relaxed length, force on H away from its neighbour:
C1–H13 108.0 108.0 0.010
C1–H14 108.2 108.2 -0.003
C3–H15 100.1 108.9 6.033
C3–H16 109.2 109.2 -0.013
C3–H17 108.8 108.8 0.007
C4–H18 109.1 109.1 0.011
C4–H19 109.4 109.4 0.008
C9–H20 109.0 109.0 -0.031
C9–H21 109.2 109.2 -0.012
C10–H22 109.1 109.1 0.019
C10–H23 108.9 108.9 -0.008
C11–H24 109.2 109.2 -0.023
C11–H25 109.3 109.3 0.014
O12–H26 95.8 95.8 0.030

CS[C@H]1C=C[C@@H](N)C=C1

Energy above the relaxed shape: 433 zJ

20
positions, forces
C 64.6 219.8 -62.2 0.029 0.013 0.019
S 148.8 118.8 -184.9 -0.444 -0.163 0.003
C 93.5 -48.2 -132.4 5.642 0.162 3.316
C 142.4 -78.3 5.4 2.468 0.055 0.694
C 60.5 -102.9 107.8 0.005 -0.016 0.011
C -89.3 -104.3 97.4 -1.267 -0.443 1.915
N -155.2 -4.7 183.3 0.035 -0.096 0.199
C -136.1 -84.1 -43.5 -8.656 -2.802 13.001
C -42.5 -65.3 -116.5 0.047 3.980 -23.835
H 91.5 322.9 -83.8 -0.006 -0.009 -0.006
H 97.8 194.3 38.2 0.021 0.003 0.025
H -43.3 208.5 -70.0 -0.013 -0.004 -0.057
H 144.0 -112.2 -205.2 -0.698 -0.111 -0.033
H 249.6 -76.0 20.1 0.124 -0.062 0.301
H 102.3 -121.9 206.1 -0.023 0.003 -0.041
H -125.9 -201.6 131.8 0.082 -0.019 0.159
H -118.4 87.2 161.9 0.015 0.043 -0.006
H -133.5 -22.8 280.6 -0.017 0.072 0.018
H -243.2 -88.2 -58.7 0.468 0.131 -0.657
H -95.0 -45.7 -245.7 2.187 -0.734 4.975

Bond to hydrogen, length, relaxed length, force on H away from its neighbour:
C1–H10 108.7 108.7 -0.009
C1–H11 108.8 108.8 0.029
C1–H12 108.8 108.8 0.017
C3–H13 109.3 109.3 -0.236
C4–H14 108.2 108.2 0.162
C5–H15 108.5 108.5 -0.047
C6–H16 109.5 109.5 0.039
N7–H17 101.3 101.3 0.046
N7–H18 101.3 101.3 0.001
C8–H19 108.3 108.3 -0.376
C9–H20 140.8 108.3 -5.482

O=C(CCCC1CC1)OO

Energy above the relaxed shape: 33 zJ

22
positions, forces
O -222.8 73.0 33.5 -0.328 -0.034 0.426
C -178.4 -10.4 -41.5 -0.225 -0.506 0.220
C -91.7 13.1 -161.6 -0.048 -0.045 -0.031
C 11.6 123.3 -139.5 0.033 0.019 -0.024
C 131.6 80.4 -55.5 0.009 0.087 0.001
C 96.8 38.4 84.8 0.001 -0.026 0.057
C 70.0 -106.5 115.8 -0.008 0.015 0.011
C 196.3 -40.9 164.3 -0.024 -0.011 -0.053
O -207.7 -141.1 -28.2 0.937 -0.720 -1.369
O -292.8 -171.0 82.2 -0.588 5.729 1.688
H -160.1 41.9 -241.8 0.016 -0.008 0.028
H -45.1 -80.9 -191.1 -0.015 0.008 0.020
H -37.8 208.6 -92.9 -0.009 0.013 0.009
H 46.8 156.5 -237.3 -0.013 -0.015 0.028
H 202.3 163.7 -51.9 -0.023 -0.024 -0.002
H 183.5 -2.1 -105.2 0.010 -0.032 -0.021
H 37.6 109.9 140.6 0.014 -0.009 -0.017
H 78.6 -177.3 34.6 0.004 -0.003 0.000
H -6.5 -130.3 188.2 0.008 -0.004 -0.006
H 205.4 -20.4 269.7 -0.005 0.009 0.044
H 288.6 -68.0 115.1 0.014 0.003 -0.012
H -305.1 -68.9 114.7 0.244 -4.445 -0.999

Bond to hydrogen, length, relaxed length, force on H away from its neighbour:
C3–H11 109.3 109.3 -0.033
C3–H12 109.0 109.0 -0.019
C4–H13 109.0 109.0 0.018
C4–H14 109.1 109.1 -0.034
C5–H15 109.3 109.3 -0.033
C5–H16 109.4 109.4 0.038
C6–H17 108.3 108.3 -0.022
C7–H18 108.1 108.1 0.002
C7–H19 108.0 108.0 -0.009
C8–H20 107.8 107.8 0.044
C8–H21 108.0 108.0 0.017
O10–H22 107.9 98.0 -4.537

Cc1ccc(C(=N)CCC(=O)O)cc1

Energy above the relaxed shape: 84 zJ

27
positions, forces
C 92.1 -193.4 409.8 1.580 -1.099 2.103
C 54.7 -127.5 285.6 -1.970 1.642 -3.297
C -79.9 -95.1 256.7 1.270 0.885 -1.612
C -116.8 -32.0 135.8 1.733 -1.545 1.591
C -19.3 -7.4 38.7 -0.140 0.717 0.281
C -55.9 60.8 -85.7 0.667 -1.522 -3.176
N -157.1 137.2 -99.8 2.040 -0.166 -3.183
C 28.0 22.8 -213.5 0.224 2.836 3.470
C -30.7 61.9 -342.3 -4.617 1.925 -2.745
C -18.8 211.8 -384.0 -0.652 -3.602 2.998
O 52.8 244.7 -471.8 1.570 1.388 -2.507
O -89.5 296.0 -311.7 -1.010 1.592 0.814
C 113.7 -41.2 63.1 -0.632 -0.382 1.705
C 148.4 -96.0 185.9 1.372 -1.199 0.759
H 18.8 -172.3 488.4 0.440 -0.064 -0.115
H 95.4 -304.2 397.5 0.227 1.212 0.162
H 193.0 -156.1 441.7 -1.437 -0.911 -0.114
H -155.7 -116.4 328.0 -0.826 -0.311 0.869
H -220.5 -12.2 117.9 -0.545 0.286 -0.215
H -198.7 154.4 -14.4 -2.080 0.769 3.536
H 126.3 70.9 -201.5 -0.162 -0.291 0.016
H 44.9 -80.9 -214.2 0.328 -2.285 0.462
H 12.1 8.3 -426.0 0.238 -0.350 0.097
H -144.1 41.3 -341.9 2.521 0.076 0.007
H -135.9 252.4 -235.6 0.550 -0.400 -0.784
H 191.6 -23.0 -7.0 0.442 0.274 -0.832
H 254.0 -123.6 205.2 -1.130 0.521 -0.292

Bond to hydrogen, length, relaxed length, force on H away from its neighbour:
C1–H15 109.5 108.9 -0.389
C1–H16 111.5 109.0 -1.215
C1–H17 112.2 108.8 -1.627
C3–H18 106.2 108.2 1.235
C4–H19 107.1 108.3 0.617
N7–H20 96.5 101.7 4.161
C8–H21 110.1 109.4 -0.270
C8–H22 105.1 109.1 2.305
C9–H23 108.2 108.7 0.192
C9–H24 115.3 109.1 -2.494
O12–H25 99.2 98.4 -0.683
C13–H26 106.4 108.0 0.919
C14–H27 110.8 108.2 -1.257

C=C(C)[C@@H](O)C(=O)CCO

Energy above the relaxed shape: 512 zJ

22
positions, forces
C -132.5 -222.6 9.5 -6.084 -2.542 -1.402
C -85.8 -129.6 -72.4 4.651 -1.555 2.493
C -158.8 -47.7 -159.4 -9.784 6.749 2.569
C 67.1 -99.0 -70.4 -2.142 -3.497 -5.456
O 112.1 -107.0 -213.1 1.290 5.970 3.047
C 95.3 28.6 -6.1 -4.940 -6.520 2.682
O 136.4 115.7 -65.9 6.691 10.574 -8.779
C 48.1 51.9 124.4 -2.197 2.098 8.192
C 100.4 178.0 194.1 1.788 5.014 -6.374
O 50.4 302.4 122.4 -0.521 -1.945 2.130
H -65.7 -289.4 54.1 1.413 -1.024 1.785
H -248.5 -264.2 8.7 4.922 2.478 -0.053
H -128.9 -41.4 -261.6 0.164 -0.243 -0.850
H -283.8 -78.7 -141.4 5.756 1.486 -1.718
H -159.5 71.6 -111.7 0.255 -4.845 -2.395
H 122.1 -176.4 -27.4 0.895 -2.187 2.091
H 154.1 -11.6 -220.8 -1.666 -4.072 -0.401
H -63.7 62.4 134.6 1.660 -1.021 -0.776
H 83.5 -24.7 190.0 -0.527 -1.882 0.811
H 209.6 200.1 189.4 -0.785 -1.952 0.287
H 68.4 198.7 290.7 -1.266 -0.736 2.736
H 86.2 299.4 34.4 0.427 -0.345 -0.619

Bond to hydrogen, length, relaxed length, force on H away from its neighbour:
C1–H11 104.5 108.1 2.320
C1–H12 123.2 108.1 -5.469
C3–H13 106.7 108.9 0.846
C3–H14 130.0 108.8 -6.125
C3–H15 128.5 109.3 -5.389
C4–H16 104.2 109.7 2.959
O5–H17 104.5 96.7 -4.357
C8–H18 112.8 109.4 -1.811
C8–H19 106.9 109.4 1.672
C9–H20 111.5 109.3 -1.168
C9–H21 103.8 108.9 2.788
O10–H22 95.1 96.1 0.745

OCCCC(=S)OCOC(F)(F)F

Energy above the relaxed shape: 461 zJ

22
positions, forces
O 10.0 -183.9 43.9 1.763 2.234 1.505
C -76.4 -158.4 158.3 4.281 -1.690 2.117
C -111.0 -15.7 184.6 1.318 4.322 -1.088
C -205.6 42.7 71.0 0.897 -1.434 0.443
C -141.9 46.2 -70.8 -14.855 -7.202 5.244
S -200.2 -21.2 -198.6 -4.771 -3.340 -5.305
O -35.8 92.9 -72.2 19.990 9.547 4.173
C 49.2 82.7 -179.1 -0.213 6.959 -7.458
O 176.9 144.1 -168.8 0.003 1.194 0.749
C 278.3 66.9 -125.5 -6.733 0.973 5.241
F 227.7 13.1 -5.1 2.089 -0.059 -0.444
F 377.8 141.6 -99.4 2.697 0.551 -0.047
F 302.0 -33.3 -199.1 2.027 -2.609 -2.610
H 99.4 -141.6 64.4 -3.168 -1.392 -0.665
H -21.9 -196.1 249.3 -0.651 0.370 -1.019
H -158.2 -225.5 148.1 -1.580 -0.292 -0.632
H -11.0 52.7 185.4 -3.434 -2.688 0.048
H -158.7 0.9 287.4 0.827 -0.705 -2.420
H -225.2 143.7 100.2 -0.825 1.118 0.059
H -297.7 -18.3 66.8 0.641 0.889 -0.108
H 8.8 164.7 -263.4 0.604 -4.740 2.847
H 65.4 -16.0 -211.7 -0.907 -2.007 -0.630

Bond to hydrogen, length, relaxed length, force on H away from its neighbour:
O1–H14 101.0 96.0 -3.522
C2–H15 112.6 109.3 -1.263
C2–H16 106.3 109.0 1.461
C3–H17 121.2 109.2 -4.352
C3–H18 114.5 109.2 -2.619
C4–H19 106.9 109.2 1.223
C4–H20 110.5 108.7 -1.020
C8–H21 124.3 108.5 -5.252
C8–H22 105.2 108.8 1.939